**Bonds broken and formed (computed, gas phase, 298.15 K, bond dissociation enthalpies in kcal/mol, from a machine-learned potential, ±0.6 kcal/mol)**

CCn1ncc2ccc(C(F)(F)F)cc21 + C -> CC + Cn1ncc2ccc(C(F)(F)F)cc21
Broken: C-C in CCn1ncc2ccc(C(F)(F)F)cc21 83.8, C-H in C 104.7
Formed: C-C in CC 90.0, C-H in Cn1ncc2ccc(C(F)(F)F)cc21 93.6
ΔH = 188.5 - 183.6 = 4.9 kcal/mol

CN=C(Cc1ccc(C)cc1)OC + CCl -> C + CN=C(Cc1ccc(C)c(Cl)c1)OC
Broken: H-C in CN=C(Cc1ccc(C)cc1)OC 112.3, C-Cl in CCl 83.6
Formed: H-C in C 104.7, C-Cl in CN=C(Cc1ccc(C)c(Cl)c1)OC 97.5
ΔH = 195.9 - 202.2 = -6.3 kcal/mol

OCn1cnnn1 + C -> COCn1cnnn1 + [H][H]
Broken: O-H in OCn1cnnn1 107.9, C-H in C 104.7
Formed: O-C in COCn1cnnn1 86.6, H-H in [H][H] 104.1
ΔH = 212.6 - 190.7 = 21.9 kcal/mol